# Bonds broken and formed (computed, isolated molecules, 298.15 K, bond dissociation enthalpies in kJ/mol, from a machine-learned potential, ±1.9 kJ/mol)

N#CC(N)C(=O)OCF + F (hydrogen fluoride) -> FF (fluorine) + COC(=O)C(N)C#N; broken F-C in N#CC(N)C(=O)OCF 478.9, F-H in F (hydrogen fluoride) 570.3; formed F-F in FF (fluorine) 160.4, C-H in COC(=O)C(N)C#N 420.3; ΔH 1049.2 - 580.7 = 468.5 kJ/mol

CP(C)CCC(F)Cl + [H][H] (hydrogen) -> F (hydrogen fluoride) + CP(C)CCCCl; broken F-C in CP(C)CCC(F)Cl 469.2, H-H in [H][H] (hydrogen) 435.4; formed F-H in F (hydrogen fluoride) 570.3, C-H in CP(C)CCCCl 408.6; ΔH 904.6 - 978.9 = -74.3 kJ/mol

CC(=O)CC1CN1C#N + OO (hydrogen peroxide) -> N#CO + CC(=O)CC1CN1O; broken C-N in CC(=O)CC1CN1C#N 448.7, O-O in OO (hydrogen peroxide) 209.5; formed C-O in N#CO 491.9, N-O in CC(=O)CC1CN1O 255.1; ΔH 658.2 - 747.0 = -88.8 kJ/mol

C=CC=C[SiH3] + BrBr (bromine) -> Br (hydrogen bromide) + C=C(Br)C=C[SiH3]; broken H-C in C=CC=C[SiH3] 421.3, Br-Br in BrBr (bromine) 192.5; formed H-Br in Br (hydrogen bromide) 364.7, C-Br in C=C(Br)C=C[SiH3] 295.4; ΔH 613.8 - 660.1 = -46.3 kJ/mol

C=CCC(=O)SC + N (ammonia) -> CN (methylamine) + C=CCC(=O)S; broken C-S in C=CCC(=O)SC 326.5, N-H in N (ammonia) 448.6; formed C-N in CN (methylamine) 352.4, S-H in C=CCC(=O)S 371.3; ΔH 775.1 - 723.7 = 51.4 kJ/mol

CC(S)=C=O + Br (hydrogen bromide) -> CBr (bromomethane) + O=C=CS; broken C-C in CC(S)=C=O 334.7, Br-H in Br (hydrogen bromide) 364.7; formed C-Br in CBr (bromomethane) 293.5, C-H in O=C=CS 379.3; ΔH 699.4 - 672.8 = 26.6 kJ/mol